## Reaction enthalpies from bond strengths (calculated, isolated molecules, 298.15 K, bond dissociation enthalpies in kJ/mol, from a machine-learned potential, ±2 kJ/mol)

OCCc1nnns1 + ClCl → Clc1nnns1 + OCCCl
Broken: C-C in OCCc1nnns1 464.0, Cl-Cl in ClCl 242.0
Formed: C-Cl in Clc1nnns1 394.2, C-Cl in OCCCl 360.0
ΔH = 706.0 - 754.2 = -48.2 kJ/mol

CN(C=O)C[N+](=O)[O-] + CCl → C + CN(C=O)C(Cl)[N+](=O)[O-]
Broken: H-C in CN(C=O)C[N+](=O)[O-] 390.3, C-Cl in CCl 349.7
Formed: H-C in C 438.0, C-Cl in CN(C=O)C(Cl)[N+](=O)[O-] 296.8
ΔH = 740.0 - 734.8 = 5.2 kJ/mol

CCc1cnc(F)nc1 + ClCl → CCl + Fc1ncc(CCl)cn1
Broken: C-C in CCc1cnc(F)nc1 330.6, Cl-Cl in ClCl 242.0
Formed: C-Cl in CCl 349.7, C-Cl in Fc1ncc(CCl)cn1 299.4
ΔH = 572.6 - 649.1 = -76.5 kJ/mol